**Conformers of N#CC[C@H]1CC[C@H](OC(F)(F)F)CC1 (calculated, gas phase, atoms numbered as in the SMILES, hydrogens last, machine-learned potential, ±0.1 kcal/mol)**

conformer: shape, relative energy (kcal/mol)
1: C2-C3-C4-C5 -62°; C6-C7-O8-C9 101°; C7-O8-C9-F10 -58°; C3 on C4 equatorial; O8 on C7 equatorial, 0.00
2: C2-C3-C4-C5 60°; C6-C7-O8-C9 134°; C7-O8-C9-F10 -63°; C3 on C4 equatorial; O8 on C7 equatorial, 0.11
3: C2-C3-C4-C5 61°; C6-C7-O8-C9 68°; C7-O8-C9-F10 43°; C3 on C4 equatorial; O8 on C7 equatorial, 0.93
4: C2-C3-C4-C5 -62°; C6-C7-O8-C9 -42°; C7-O8-C9-F10 74°; C3 on C4 equatorial; O8 on C7 equatorial, 2.76
5: C2-C3-C4-C5 -60°; C6-C7-O8-C9 100°; C7-O8-C9-F10 -177°, 5.66